Computed molecules in contact (isolated molecules, best geometry found, against the relaxed molecules far apart, from a machine-learned potential, ±0.004 eV):

pair: interaction energy (eV) | closest contact
- C=C[C@@H](O)F with Oc1ccccc1: -0.283 | O···H 1.97 Å
- C=O with C1CO1: -0.214 | O···H 2.62 Å
- CC(=S)[S@@](C)=O with O=c1cccc[nH]1: -0.659 | O···H 1.78 Å
- Cl[C@@H]1CN1 with FC(F)F: -0.207 | N···H 2.47 Å
- CC#N with C1CCCC1: -0.109 | H···H 2.61 Å
- O=[N+]([O-])/C=C/Br with c1ccoc1: -0.230 | N···C 3.15 Å
- NC(=O)CC[SiH3] with C=C: -0.130 | H···H 2.54 Å
- c1cnc[nH]1 with Oc1ccccc1: -0.466 | N···H 1.84 Å

23
C=C[C@@H](O)F and Oc1ccccc1, interaction energy -0.283 eV
C 1.232 -3.102 -0.926
C 1.187 -1.897 -0.364
C 2.190 -1.406 0.631
O 1.593 -1.067 1.846
F 3.146 -2.370 0.857
H 2.031 -3.793 -0.703
H 0.472 -3.411 -1.627
H 0.397 -1.193 -0.594
H 2.704 -0.509 0.293
H 1.024 -1.797 2.110
O 1.008 1.565 0.977
C -0.213 1.584 0.380
C -1.259 0.762 0.794
C -2.485 0.821 0.138
C -2.677 1.698 -0.922
C -1.629 2.522 -1.322
C -0.400 2.468 -0.680
H 1.062 0.804 1.570
H -1.114 0.088 1.629
H -3.293 0.181 0.466
H -3.631 1.743 -1.426
H -1.768 3.211 -2.143
H 0.423 3.099 -0.984

11
C=O and C1CO1, interaction energy -0.214 eV
C -0.908 -1.662 -0.615
O -0.618 -1.978 0.514
H -1.858 -1.162 -0.850
H -0.244 -1.872 -1.465
C -0.105 1.245 0.594
C 1.181 0.682 0.199
O 0.111 0.789 -0.747
H -0.782 0.633 1.174
H -0.211 2.317 0.690
H 2.016 1.341 0.006
H 1.416 -0.331 0.500

24
CC(=S)[S@@](C)=O and O=c1cccc[nH]1, interaction energy -0.659 eV
C -1.953 0.520 1.985
C -1.334 1.822 2.340
S -1.250 2.534 3.785
S -0.605 2.730 0.943
C 1.102 2.317 1.345
O -0.923 2.003 -0.323
H -1.155 -0.165 1.677
H -2.618 0.643 1.130
H -2.488 0.117 2.839
H 1.703 2.770 0.560
H 1.204 1.231 1.344
H 1.340 2.755 2.310
O 0.789 -0.928 0.893
C 0.708 -1.277 -0.290
C 1.215 -2.514 -0.832
C 1.082 -2.812 -2.154
C 0.439 -1.913 -3.046
C -0.039 -0.748 -2.536
N 0.093 -0.457 -1.216
H 1.703 -3.183 -0.139
H 1.473 -3.746 -2.533
H 0.330 -2.136 -4.094
H -0.540 0.003 -3.129
H -0.275 0.432 -0.859